Tautomeric equilibria, calculated (gas phase, 298.15 K, ±0.4 to 1 kcal/mol):

tautomer A: tautomer B; ΔH (A to B) (kcal/mol); ΔG (A to B) (kcal/mol)
C=Cc1n[nH]c(C)n1: C=CC1=NNC(=C)N1; 27.6; 28.1
C=Cc1n[nH]c(C)n1: C=Cc1nnc(C)[nH]1; 5.8; 5.9
C=Cc1n[nH]c(C)n1: C=CC1=NC(=C)NN1; 34.6; 35.4
C=Cc1n[nH]nc1Cl: CC=C1N=NN=C1Cl; 18.7; 18.2
C=Cc1n[nH]nc1Cl: C=Cc1[nH]nnc1Cl; 3.3; 2.9
C=Cc1n[nH]nc1Cl: C=Cc1nn[nH]c1Cl; 4.5; 4.4
C=Cc1nc(C(=O)OC)nnc1CC(F)F: CC=c1nc(C(=O)OC)nnc1=CC(F)F; 25.0; 24.6
C=Cc1nc(C(=O)OC)nnc1CC(F)F: C=Cc1nc(=C(O)OC)nnc1=CC(F)F; 32.1; 32.2
C=Cc1nc(C(=O)OC)nnc1CC(F)F: C=CC1=NC(C(=O)OC)=NNC1=CC(F)F; 12.3; 12.1
C=Cc1nc(C(NC(=O)OC)C(C(=O)c2nnns2)C(C)C)ns1: C=Cc1nc(C(N=C(O)OC)C(=C(O)c2nnns2)C(C)C)ns1; 24.6; 25.2
C=Cc1nc(C(NC(=O)OC)C(C(=O)c2nnns2)C(C)C)ns1: C=Cc1nc(C(N=C(O)OC)C(C(=O)c2nnns2)C(C)C)ns1; 17.6; 17.8
C=Cc1nc(C(NC(=O)OC)C(C(=O)c2nnns2)C(C)C)ns1: C=Cc1nc(C(NC(=O)OC)C(=C(O)c2nnns2)C(C)C)ns1; 6.0; 5.8
C=Cc1nc(CC(=O)C2CCCC2)nc2cnncc12: C=CC1=NC(=CC(=O)C2CCCC2)Nc2cnncc21; 0.6; 1.1
C=Cc1nc(CC(=O)C2CCCC2)nc2cnncc12: C=Cc1nc(CC(O)=C2CCCC2)nc2cnncc12; 7.3; 7.4
C=Cc1nc(CC(=O)C2CCCC2)nc2cnncc12: C=CC1=c2cnncc2=NC(=CC(O)=C2CCCC2)N1; 28.5; 28.4
C=Cc1nc(CC(=O)C2CCCC2)nc2cnncc12: C=Cc1nc(=CC(O)=C2CCCC2)nc2c1=CNN=C2; 17.2; 17.2
C=Cc1nc(CNC(OCC)c2cnnc(NN)n2)nnc1C=O: C=Cc1nc(CNC(OCC)c2cnnc(=NN)[nH]2)nnc1C=O; 17.7; 17.1
C=Cc1nc(CNC(OCC)c2cnnc(NN)n2)nnc1C=O: C=Cc1nc(CNC(OCC)c2cn[nH]c(=NN)n2)nnc1C=O; 5.3; 5.2
C=Cc1nc(CNC(OCC)c2cnnc(NN)n2)nnc1C=O: C=Cc1nc(CNC(OCC)C2=CNNC(N=N)=N2)nnc1C=O; 35.5; 35.7
C=Cc1nc(CNC(OCC)c2cnnc(NN)n2)nnc1C=O: C=Cc1nc(CNC(OCC)C2=CNN=C(N=N)N2)nnc1C=O; 22.6; 21.9